Isomers, computed (gas phase, 298.15 K)

**C6H8O4S (±2 kJ/mol)**

isomer	ΔH relative to the lowest isomer listed (kJ/mol)
O=C(O)CC1=CCCS1(=O)=O	0
COC(=O)COC(=S)CC=O	55
COC(=O)CC(=S)OCC=O	58
C=C(/C=C/S(C)(=O)=O)C(=O)O	62
CS(=O)(=O)[C@H](C=O)/C=C/C=O	131

**C11H15F3N2O3 (±1.2 kJ/mol)**

isomer	ΔH relative to the lowest isomer listed (kJ/mol)
CC(=O)[C@H]1CCN(/C(C)=N/OC(F)(F)F)C[C@@H]1C=O	0
CC(=O)[C@H]1CCN(/C(C)=N/OC(F)(F)F)C[C@H]1C=O	3
CC(=O)[C@H]1CCN(/C(C)=N\OC(F)(F)F)C[C@@H]1C=O	16
CC(=O)[C@H]1CCN(/C(C)=N\OC(F)(F)F)C[C@H]1C=O	18

**C7H11N3O2 (±0.9 kJ/mol)**

isomer	ΔH relative to the lowest isomer listed (kJ/mol)
CC[C@H](O)c1nncn1/C=C\O	0
CC[C@H](O)c1nncn1/C=C/O	22

**C10H15NO (±0.9 kJ/mol)**

isomer	ΔH relative to the lowest isomer listed (kJ/mol)
C=C(C)/C=N/C(=O)CC1CCC1	0
C=C(C)/C=N\C(=O)CC1CCC1	14

**C5H11NO2S (±1.7 kJ/mol)**

isomer	ΔH relative to the lowest isomer listed (kJ/mol)
N=C(CCCO)OCS	0
COCCC(=N)OCS	35
CCOC(=N)C[S@](C)=O	44
COCC(=N)OCSC	53
C=CCNCS(C)(=O)=O	70

**C8H12FN3OS2 (±1 kJ/mol)**

isomer	ΔH relative to the lowest isomer listed (kJ/mol)
N[C@H](N[C@H]1CCCO1)Sc1nscc1F	0
N[C@H](N[C@@H]1CCCO1)Sc1nscc1F	2

**C6H5FS (±0.8 kJ/mol)**

isomer	ΔH relative to the lowest isomer listed (kJ/mol)
F/C=C\c1cccs1	0
F/C=C/c1cccs1	5

**C11H13NO (±2 kJ/mol)**

isomer	ΔH relative to the lowest isomer listed (kJ/mol)
CC(C)c1cc2cccc(O)c2[nH]1	0
CC(C)c1c[nH]c2cc(O)ccc12	10
CCc1cc2cccc(CO)c2[nH]1	10
CCc1cccc2cc(CO)[nH]c12	18
CCc1c[nH]c2cc(CO)ccc12	29
CCc1cc2cccc(OC)c2[nH]1	48
CCc1cccc2cc(OC)[nH]c12	50
CCc1ccc2c(OC)c[nH]c2c1	74